**Computed proton affinities (gas phase, 298.15 K, from a machine-learned potential, ±0.5 kcal/mol)**

C=Cc1ccc(C)cn1

{"ion_formed": "C=Cc1ccc(C)c[nH+]1", "atom": "N", "proton_affinity_kcal_per_mol": 228.3}

CC(=O)OCC=CCCl

{"ion_formed": "CC(=[OH+])OCC=CCCl", "atom": "O", "proton_affinity_kcal_per_mol": 202.2}
{"ion_formed": "CC(=O)[OH+]CC=CCCl", "atom": "O", "proton_affinity_kcal_per_mol": 179.7}

CS(=O)CCS(C)(=O)=O

{"ion_formed": "CS(=[OH+])CCS(C)(=O)=O", "atom": "O", "proton_affinity_kcal_per_mol": 218.9}

CCc1c[nH]nn1

{"ion_formed": "CCc1c[nH]n[nH+]1", "atom": "N", "proton_affinity_kcal_per_mol": 219.5}
{"ion_formed": "CCc1c[nH][nH+]n1", "atom": "N", "proton_affinity_kcal_per_mol": 206.3}

CS(=O)(=O)C1CC([N+](=O)[O-])CCC1=O

{"ion_formed": "CS(=O)(=[OH+])C1CC([N+](=O)[O-])CCC1=O", "atom": "O", "proton_affinity_kcal_per_mol": 197.8}
{"ion_formed": "CS(=O)(=O)C1CC([N+](=O)[O-])CCC1=[OH+]", "atom": "O", "proton_affinity_kcal_per_mol": 194.9}

C=CC(CC(=O)O)SC=CC1CCC1

{"ion_formed": "C=CC(CC(=O)O)[SH+]C=CC1CCC1", "atom": "S", "proton_affinity_kcal_per_mol": 209.7}
{"ion_formed": "C=CC(CC(O)=[OH+])SC=CC1CCC1", "atom": "O", "proton_affinity_kcal_per_mol": 208.3}